# Conformers, computed (gas phase, atoms numbered as in the SMILES, hydrogens last, ±0.004 eV)

## C[C@@H]1N(CCO)CO[C@H]2CCCC[C@@]21CN

conformer: shape | ΔE (eV)
1: C2-N3-C4-C5 63°; N3-C4-C5-O6 -85°; C4-C5-O6-H25 86°; C13-C14-C15-N16 -58°; C14-C15-N16-H39 79°; C1 on C2 axial; C4 on N3 equatorial; C10 on C9 equatorial; C13 on C14 equatorial; C15 on C14 axial; O8 on C9 equatorial; C15 on C14 axial; C2 on C14 equatorial | 0.000
2: C2-N3-C4-C5 148°; N3-C4-C5-O6 176°; C4-C5-O6-H25 67°; C13-C14-C15-N16 -73°; C14-C15-N16-H39 158°; C1 on C2 axial; C4 on N3 equatorial; C10 on C9 equatorial; C13 on C14 equatorial; C15 on C14 axial; O8 on C9 equatorial; C15 on C14 axial; C2 on C14 equatorial | 0.001
3: C2-N3-C4-C5 146°; N3-C4-C5-O6 175°; C4-C5-O6-H25 176°; C13-C14-C15-N16 -69°; C14-C15-N16-H39 -69°; C1 on C2 axial; C4 on N3 equatorial; C10 on C9 equatorial; C13 on C14 equatorial; C15 on C14 axial; O8 on C9 equatorial; C15 on C14 axial; C2 on C14 equatorial | 0.024
4: C2-N3-C4-C5 -134°; N3-C4-C5-O6 54°; C4-C5-O6-H25 -44°; C13-C14-C15-N16 178°; C14-C15-N16-H39 -174°; C1 on C2 axial; C4 on N3 axial; C10 on C9 equatorial; C13 on C14 equatorial; C15 on C14 axial; O8 on C9 equatorial; C15 on C14 axial; C2 on C14 equatorial; hydrogen bond O6-H···N3 2.24 Å; hydrogen bond N16-H···O8 2.24 Å | 0.033
5: C2-N3-C4-C5 145°; N3-C4-C5-O6 71°; C4-C5-O6-H25 -174°; C13-C14-C15-N16 170°; C14-C15-N16-H39 -68°; C1 on C2 axial; C4 on N3 equatorial; C10 on C9 equatorial; C13 on C14 equatorial; C15 on C14 axial; O8 on C9 equatorial; C15 on C14 axial; C2 on C14 equatorial; hydrogen bond N16-H···N3 2.21 Å | 0.064

## C[C@@H]1N(CCO)CO[C@H]2CCCC[C@]21CN

1: C2-N3-C4-C5 143°; N3-C4-C5-O6 -55°; C4-C5-O6-H25 44°; C13-C14-C15-N16 -52°; C14-C15-N16-H39 -164°; hydrogen bond O6-H···N3 2.23 Å | 0.000
2: C2-N3-C4-C5 -169°; N3-C4-C5-O6 54°; C4-C5-O6-H25 -39°; C13-C14-C15-N16 -174°; C14-C15-N16-H39 -53°; hydrogen bond O6-H···N3 2.28 Å | 0.039
3: C2-N3-C4-C5 102°; N3-C4-C5-O6 51°; C4-C5-O6-H25 -46°; C13-C14-C15-N16 41°; C14-C15-N16-H39 56°; hydrogen bond O6-H···N3 2.25 Å | 0.085
4: C2-N3-C4-C5 -167°; N3-C4-C5-O6 52°; C4-C5-O6-H25 -32°; C13-C14-C15-N16 44°; C14-C15-N16-H39 170°; hydrogen bond O6-H···N3 2.18 Å | 0.099
5: C2-N3-C4-C5 -101°; N3-C4-C5-O6 -51°; C4-C5-O6-H25 43°; C13-C14-C15-N16 46°; C14-C15-N16-H39 158°; hydrogen bond O6-H···N3 2.22 Å | 0.114

## O=C/C=C\c1cccc(O)c1

1: O1-C2-C3-C4 173°; C3-C4-C5-C6 -42°; C8-C9-O10-H18 -179° | 0.000
2: O1-C2-C3-C4 0°; C3-C4-C5-C6 179°; C8-C9-O10-H18 -180° | 0.058
3: O1-C2-C3-C4 -180°; C3-C4-C5-C6 93°; C8-C9-O10-H18 -180° | 0.067
4: O1-C2-C3-C4 -7°; C3-C4-C5-C6 5°; C8-C9-O10-H18 0° | 0.121
5: O1-C2-C3-C4 2°; C3-C4-C5-C6 -1°; C8-C9-O10-H18 -179° | 0.128